**Computed bond strengths (isolated molecules, 298.15 K, ±0.6 kcal/mol)**

CC(=O)Oc1nc(C(C)C)cc(S(C)(=O)=O)n1:

bond,radicals formed,bond dissociation enthalpy (kcal/mol)
C-C,[CH3] + CC(C)c1cc(S(C)(=O)=O)nc(O[C]=O)n1,94.0
C-O,C[C]=O + CC(C)c1cc(S(C)(=O)=O)nc([O])n1,87.4
C-O,CC([O])=O + CC(C)c1cc(S(C)(=O)=O)n[c]n1,101.7
C-C,CC(=O)Oc1n[c]cc(S(C)(=O)=O)n1 + C[CH]C,100.9
C-C,C[CH]c1cc(S(C)(=O)=O)nc(OC(C)=O)n1 + [CH3],77.3
C-S,CC(=O)Oc1n[c]cc(C(C)C)n1 + C[S](=O)=O,75.5
C-S,CC(=O)Oc1nc(C(C)C)cc([S](=O)=O)n1 + [CH3],74.0
C-H,[CH2]C(=O)Oc1nc(C(C)C)cc(S(C)(=O)=O)n1 + [H],98.8
C-H,C[C](C)c1cc(S(C)(=O)=O)nc(OC(C)=O)n1 + [H],85.6
C-H,[CH2]C(C)c1cc(S(C)(=O)=O)nc(OC(C)=O)n1 + [H],102.6
C-H,CC(=O)Oc1nc(C(C)C)[c]c(S(C)(=O)=O)n1 + [H],117.7
C-H,[CH2]S(=O)(=O)c1cc(C(C)C)nc(OC(C)=O)n1 + [H],104.8

CC(=O)Oc1nc(CN)cc(S(C)(=O)=O)n1:

bond,radicals formed,bond dissociation enthalpy (kcal/mol)
C-C,[CH3] + CS(=O)(=O)c1cc(CN)nc(O[C]=O)n1,94.2
C-O,C[C]=O + CS(=O)(=O)c1cc(CN)nc([O])n1,86.8
C-O,CC([O])=O + CS(=O)(=O)c1cc(CN)n[c]n1,101.7
C-C,CC(=O)Oc1n[c]cc(S(C)(=O)=O)n1 + [CH2]N,94.7
C-N,[CH2]c1cc(S(C)(=O)=O)nc(OC(C)=O)n1 + [NH2],75.9
C-S,CC(=O)Oc1n[c]cc(CN)n1 + C[S](=O)=O,75.4
C-S,CC(=O)Oc1nc(CN)cc([S](=O)=O)n1 + [CH3],73.9
C-H,[CH2]C(=O)Oc1nc(CN)cc(S(C)(=O)=O)n1 + [H],99.0
C-H,CC(=O)Oc1nc([CH]N)cc(S(C)(=O)=O)n1 + [H],77.1
N-H,CC(=O)Oc1nc(C[NH])cc(S(C)(=O)=O)n1 + [H],100.2
C-H,CC(=O)Oc1nc(CN)[c]c(S(C)(=O)=O)n1 + [H],118.0
C-H,[CH2]S(=O)(=O)c1cc(CN)nc(OC(C)=O)n1 + [H],104.8

CC(=O)Oc1nc(N)cc(-c2ccccc2)n1:

bond,radicals formed,bond dissociation enthalpy (kcal/mol)
C-C,[CH3] + Nc1cc(-c2ccccc2)nc(O[C]=O)n1,92.3
C-O,C[C]=O + Nc1cc(-c2ccccc2)nc([O])n1,86.1
C-O,CC([O])=O + Nc1cc(-c2ccccc2)n[c]n1,101.0
C-N,CC(=O)Oc1n[c]cc(-c2ccccc2)n1 + [NH2],109.0
C-C,CC(=O)Oc1n[c]cc(N)n1 + [c]1ccccc1,116.0
C-H,[CH2]C(=O)Oc1nc(N)cc(-c2ccccc2)n1 + [H],98.7
N-H,CC(=O)Oc1nc([NH])cc(-c2ccccc2)n1 + [H],100.7
C-H,CC(=O)Oc1nc(N)[c]c(-c2ccccc2)n1 + [H],114.2
C-H,CC(=O)Oc1nc(N)cc(-c2[c]cccc2)n1 + [H],111.5
C-H,CC(=O)Oc1nc(N)cc(-c2c[c]ccc2)n1 + [H],112.8
C-H,CC(=O)Oc1nc(N)cc(-c2cc[c]cc2)n1 + [H],112.9

CC(=O)Oc1nc(O)cc(S(C)(=O)=O)n1:

bond,radicals formed,bond dissociation enthalpy (kcal/mol)
C-C,[CH3] + CS(=O)(=O)c1cc(O)nc(O[C]=O)n1,94.1
C-O,C[C]=O + CS(=O)(=O)c1cc(O)nc([O])n1,86.5
C-O,CC([O])=O + CS(=O)(=O)c1cc(O)n[c]n1,102.0
C-O,CC(=O)Oc1n[c]cc(S(C)(=O)=O)n1 + [OH],117.5
C-S,CC(=O)Oc1n[c]cc(O)n1 + C[S](=O)=O,76.1
C-S,CC(=O)Oc1nc(O)cc([S](=O)=O)n1 + [CH3],74.3
C-H,[CH2]C(=O)Oc1nc(O)cc(S(C)(=O)=O)n1 + [H],98.7
O-H,CC(=O)Oc1nc([O])cc(S(C)(=O)=O)n1 + [H],105.4
C-H,CC(=O)Oc1nc(O)[c]c(S(C)(=O)=O)n1 + [H],119.7
C-H,[CH2]S(=O)(=O)c1cc(O)nc(OC(C)=O)n1 + [H],104.8